One bond to hydrogen stretched or pressed, calculated positions (Å) and forces (eV/Å, ±0.009). Atoms in the order of the SMILES, hydrogens last

molecule                                  bond     relaxed length (Å)  length (Å)  force on H, away from its neighbour (eV/Å)  energy above the relaxed shape (eV)
COC(=O)/C=C\N(C)CCF                       C9–H21   1.092               0.961       6.230                                       0.357
CN(C)C1=C[C@@H]1C(=O)O                    C1–H10   1.086               0.956       6.519                                       0.375
O=C1N[C@@H](Cc2ccccc2)[C@H]1[N+](=O)[O-]  N3–H16   1.006               1.207       -4.949                                      0.609
C/N=C(\Cc1cccs1)S(C)(=O)=O                C11–H24  1.087               1.197       -2.700                                      0.162

COC(=O)/C=C\N(C)CCF

atom x y z Fx Fy Fz
C1 3.770 1.119 0.651 -0.035 0.001 0.008
O2 2.805 1.219 -0.395 0.005 -0.006 0.013
C3 1.630 0.598 -0.133 -0.006 0.008 -0.003
O4 1.444 0.016 0.918 0.010 -0.001 -0.005
C5 0.748 0.716 -1.281 -0.001 -0.008 0.012
C6 -0.544 0.319 -1.460 -0.053 -0.053 0.032
N7 -1.513 -0.113 -0.627 0.148 0.021 -0.167
C8 -2.759 -0.614 -1.177 -0.001 0.010 0.034
C9 -1.422 -0.061 0.818 5.284 -1.624 -2.002
C10 -1.047 -1.378 1.454 0.168 -0.047 -0.029
F11 -2.123 -2.263 1.352 -0.030 0.013 -0.008
H12 3.382 1.549 1.572 0.010 0.000 -0.010
H13 4.030 0.079 0.833 0.002 -0.009 0.000
H14 4.633 1.674 0.304 0.018 0.008 -0.007
H15 1.224 1.115 -2.162 0.006 0.015 -0.015
H16 -0.894 0.379 -2.484 0.004 0.004 -0.003
H17 -2.880 -1.676 -0.972 0.000 -0.007 -0.003
H18 -3.602 -0.081 -0.734 -0.013 -0.002 -0.002
H19 -2.770 -0.457 -2.252 -0.004 0.008 -0.007
H20 -0.690 0.687 1.100 0.066 -0.042 -0.027
H21 -2.282 0.206 1.155 -5.583 1.731 2.155
H22 -0.829 -1.242 2.512 -0.002 -0.002 0.014
H23 -0.193 -1.826 0.959 0.005 -0.017 0.017

CN(C)C1=C[C@@H]1C(=O)O

atom x y z Fx Fy Fz
C1 -0.041 1.808 0.092 1.655 0.650 5.950
N2 -0.605 0.713 0.863 0.019 -0.024 0.097
C3 -0.341 0.768 2.289 -0.003 -0.020 0.006
C4 -0.510 -0.518 0.309 -0.006 0.065 0.037
C5 -0.456 -1.811 0.359 0.002 0.003 -0.012
C6 -0.475 -1.180 -1.024 0.028 0.011 -0.004
C7 0.800 -1.087 -1.789 -0.045 -0.024 -0.018
O8 1.889 -0.860 -1.325 0.041 0.015 0.016
O9 0.603 -1.276 -3.113 0.017 0.003 -0.012
H10 -0.296 1.712 -0.824 -1.743 -0.676 -6.245
H11 1.051 1.829 0.154 0.028 0.026 0.103
H12 -0.440 2.748 0.469 0.047 -0.002 0.083
H13 -0.705 1.714 2.684 0.003 -0.003 -0.003
H14 0.729 0.679 2.506 -0.006 0.002 -0.004
H15 -0.869 -0.045 2.782 -0.003 -0.006 0.009
H16 -0.408 -2.752 0.865 -0.004 -0.011 0.000
H17 -1.363 -1.240 -1.646 -0.016 -0.003 -0.010
H18 1.472 -1.192 -3.525 -0.014 -0.005 0.007

O=C1N[C@@H](Cc2ccccc2)[C@H]1[N+](=O)[O-]

atom x y z Fx Fy Fz
O1 2.370 3.410 -0.392 0.043 -0.001 0.000
C2 1.964 2.340 -0.045 -0.089 0.258 -0.073
N3 0.723 1.809 0.153 -4.210 1.904 -0.209
C4 1.172 0.488 0.604 -0.055 -0.145 0.069
C5 0.702 -0.681 -0.245 -0.015 0.017 -0.011
C6 -0.791 -0.826 -0.133 0.010 0.003 0.010
C7 -1.632 -0.224 -1.068 0.001 0.010 -0.024
C8 -3.015 -0.306 -0.936 0.027 -0.016 0.023
C9 -3.572 -0.993 0.136 -0.002 -0.020 0.022
C10 -2.741 -1.601 1.073 -0.016 0.021 -0.017
C11 -1.361 -1.515 0.938 -0.019 -0.002 -0.001
C12 2.623 1.019 0.417 -0.165 -0.020 0.021
N13 3.403 0.300 -0.616 0.021 -0.035 -0.006
O14 3.146 0.537 -1.785 -0.008 0.012 -0.038
O15 4.220 -0.518 -0.218 -0.029 0.038 0.007
H16 -0.377 2.304 0.098 4.513 -2.020 0.220
H17 0.947 0.305 1.655 0.004 -0.006 0.005
H18 0.988 -0.513 -1.283 -0.001 0.003 0.000
H19 1.202 -1.586 0.103 0.006 -0.023 0.009
H20 -1.199 0.302 -1.910 -0.001 -0.002 0.006
H21 -3.653 0.159 -1.673 -0.016 0.012 -0.016
H22 -4.646 -1.063 0.238 0.003 0.002 -0.001
H23 -3.168 -2.143 1.904 0.004 0.002 -0.006
H24 -0.719 -1.995 1.666 0.014 -0.008 0.008
H25 3.232 1.069 1.312 -0.020 0.017 0.004

C/N=C(\Cc1cccs1)S(C)(=O)=O

atom x y z Fx Fy Fz
C1 0.132 1.374 -1.932 -0.005 -0.010 0.005
N2 0.148 -0.066 -1.729 -0.006 -0.005 -0.012
C3 0.658 -0.529 -0.671 0.017 0.004 0.009
C4 1.299 0.191 0.495 0.002 -0.008 0.001
C5 0.288 0.980 1.279 -0.005 0.013 0.004
C6 -0.900 0.545 1.798 -0.005 0.016 0.002
C7 -1.604 1.570 2.488 -0.017 -0.020 -0.003
C8 -0.939 2.763 2.478 0.008 0.023 0.007
S9 0.544 2.643 1.633 0.010 -0.012 -0.009
S10 0.598 -2.304 -0.455 -0.007 -0.128 0.006
C11 -0.158 -2.911 -1.924 -0.100 -2.419 0.320
O12 1.953 -2.771 -0.396 -0.004 0.022 0.007
O13 -0.279 -2.552 0.656 0.005 0.015 0.015
H14 0.974 1.889 -1.467 0.000 0.002 -0.003
H15 -0.787 1.772 -1.503 0.001 0.005 0.003
H16 0.129 1.574 -2.999 0.003 0.003 -0.006
H17 2.078 0.850 0.107 -0.003 -0.001 -0.004
H18 1.795 -0.540 1.135 -0.004 0.002 0.000
H19 -1.243 -0.474 1.690 -0.001 -0.010 0.001
H20 -2.559 1.427 2.970 0.009 0.002 -0.003
H21 -1.235 3.697 2.922 -0.002 -0.008 0.001
H22 -1.145 -2.475 -2.027 -0.039 -0.075 0.012
H23 0.470 -2.671 -2.775 -0.005 -0.080 0.006
H24 -0.221 -4.094 -1.756 0.152 2.672 -0.357